A distorted molecule: calculated positions (Å) and forces (kJ/mol/Å, ±0.9); atoms in the order of the SMILES, hydrogens last

CS/C=C\N(C)C:

Energy above the relaxed shape: 410.0 kJ/mol

Positions:
C1 -0.791 3.167 1.153
S2 -1.360 1.530 0.969
C3 -0.704 0.867 -0.624
C4 -0.067 -0.132 -1.219
N5 0.031 -1.369 -0.498
C6 1.147 -2.160 -1.068
C7 -0.013 -1.470 0.851
H8 0.161 3.019 1.356
H9 -0.893 3.745 0.371
H10 -1.198 3.392 2.114
H11 -0.683 1.822 -1.377
H12 0.224 -0.056 -2.109
H13 2.131 -2.114 -0.672
H14 0.858 -3.422 -0.682
H15 1.059 -2.120 -2.118
H16 0.545 -1.157 1.754
H17 -1.090 -1.116 1.294
H18 -0.108 -2.690 1.053

Forces:
C1 -140.4 -267.6 241.6
S2 -95.1 -329.7 -110.4
C3 -10.3 616.4 -159.0
C4 -305.3 -205.9 981.3
N5 358.8 62.7 -419.5
C6 -295.1 -450.2 196.8
C7 -516.1 -339.5 556.0
H8 466.2 0.7 70.7
H9 -113.2 319.4 -348.9
H10 -80.8 90.1 20.3
H11 -34.2 -205.6 165.1
H12 222.4 15.2 -674.7
H13 80.9 94.8 33.5
H14 72.7 330.5 -136.3
H15 33.6 -5.4 -108.8
H16 132.4 69.6 -140.4
H17 193.7 -64.8 -134.2
H18 29.9 269.2 -33.2

Bond to hydrogen, length, relaxed length, force on H away from its neighbour:
C1–H8 0.985 1.086 465.2
C1–H9 0.978 1.089 479.7
C1–H10 1.068 1.088 68.1
C3–H11 1.216 1.083 -264.2
C4–H12 0.939 1.084 709.3
C6–H13 1.062 1.097 91.6
C6–H14 1.351 1.088 -363.2
C6–H15 1.054 1.088 105.3
C7–H16 1.107 1.095 -28.1
C7–H17 1.217 1.085 -239.1
C7–H18 1.240 1.089 -272.5